Proton affinities, computed (gas phase, 298.15 K, ±0.5 kcal/mol)

CSC1CC(C)C(=O)O1:

| ion formed | atom | proton affinity (kcal/mol) |
| --- | --- | --- |
| CSC1CC(C)C(=[OH+])O1 | O | 204.1 |
| C[SH+]C1CC(C)C(=O)O1 | S | 193.6 |
| CSC1CC(C)C(=O)[OH+]1 | O | 184.4 |

CSC1CC(C)OC1=O:

| ion formed | atom | proton affinity (kcal/mol) |
| --- | --- | --- |
| CSC1CC(C)OC1=[OH+] | O | 201.9 |
| C[SH+]C1CC(C)OC1=O | S | 197.7 |
| CSC1CC(C)[OH+]C1=O | O | 184.9 |

CSC1CC(C2CC2)C(=O)O1:

| ion formed | atom | proton affinity (kcal/mol) |
| --- | --- | --- |
| CSC1CC(C2CC2)C(=[OH+])O1 | O | 206.5 |
| C[SH+]C1CC(C2CC2)C(=O)O1 | S | 194.5 |
| CSC1CC(C2CC2)C(=O)[OH+]1 | O | 186.3 |

CSC1CC(C=O)C(=O)O1:

| ion formed | atom | proton affinity (kcal/mol) |
| --- | --- | --- |
| CSC1CC(C=O)C(=[OH+])O1 | O | 201.0 |
| C[SH+]C1CC(C=O)C(=O)O1 | S | 193.2 |
| CSC1CC(C=O)C(=O)[OH+]1 | O | 176.9 |

CSC1CC(CN)C(=O)O1:

| ion formed | atom | proton affinity (kcal/mol) |
| --- | --- | --- |
| CSC1CC(C[NH3+])C(=O)O1 | N | 223.5 |
| C[SH+]C1CC(CN)C(=O)O1 | S | 198.8 |

CSC1CC(CO)C(=O)O1:

| ion formed | atom | proton affinity (kcal/mol) |
| --- | --- | --- |
| CSC1CC(CO)C(=[OH+])O1 | O | 208.5 |
| C[SH+]C1CC(CO)C(=O)O1 | S | 201.9 |
| CSC1CC(CO)C(=O)[OH+]1 | O | 185.0 |

CSC1CC(CO)OC1=O:

| ion formed | atom | proton affinity (kcal/mol) |
| --- | --- | --- |
| CSC1CC(CO)OC1=[OH+] | O | 205.0 |
| C[SH+]C1CC(CO)OC1=O | S | 200.3 |
| CSC1CC(CO)[OH+]C1=O | O | 188.9 |

CSC1CC(Cc2ccccc2)C(=O)O1:

| ion formed | atom | proton affinity (kcal/mol) |
| --- | --- | --- |
| CSC1CC(Cc2ccccc2)C(=[OH+])O1 | O | 207.9 |
| C[SH+]C1CC(Cc2ccccc2)C(=O)O1 | S | 197.5 |
| CSC1CC(Cc2ccccc2)C(=O)[OH+]1 | O | 189.3 |

CSC1CC(Cc2ccccc2)OC1=O:

| ion formed | atom | proton affinity (kcal/mol) |
| --- | --- | --- |
| CSC1CC(Cc2ccccc2)OC1=[OH+] | O | 207.9 |
| C[SH+]C1CC(Cc2ccccc2)OC1=O | S | 202.6 |
| CSC1CC(Cc2ccccc2)[OH+]C1=O | O | 191.5 |

CSC1CC(Cl)C(=O)O1:

| ion formed | atom | proton affinity (kcal/mol) |
| --- | --- | --- |
| CSC1CC(Cl)C(=[OH+])O1 | O | 198.2 |
| C[SH+]C1CC(Cl)C(=O)O1 | S | 190.3 |

CSC1CC(F)C(=O)O1:

| ion formed | atom | proton affinity (kcal/mol) |
| --- | --- | --- |
| CSC1CC(F)C(=[OH+])O1 | O | 195.9 |
| C[SH+]C1CC(F)C(=O)O1 | S | 192.1 |

CSC1CC(F)OC1=O:

| ion formed | atom | proton affinity (kcal/mol) |
| --- | --- | --- |
| CSC1CC(F)OC1=[OH+] | O | 194.4 |
| C[SH+]C1CC(F)OC1=O | S | 192.4 |